Effects of one substituent, calculated (isolated molecules, 298.15 K, ±0.6 kcal/mol)

**Bond dissociation enthalpy**

{"substituent": "vinyl", "molecule": "C=CCOC(=O)C(N)F", "product": "C=C[CH]OC(=O)C(N)F + [H]", "bond_dissociation_enthalpy_kcal_per_mol": 83.9}
{"substituent": "ethynyl", "molecule": "C#CCOC(=O)C(N)F", "product": "C#C[CH]OC(=O)C(N)F + [H]", "bond_dissociation_enthalpy_kcal_per_mol": 88.1}
{"substituent": "formyl", "molecule": "NC(F)C(=O)OCC=O", "product": "NC(F)C(=O)O[CH]C=O + [H]", "bond_dissociation_enthalpy_kcal_per_mol": 89.7}
{"substituent": "acetyl", "molecule": "CC(=O)COC(=O)C(N)F", "product": "CC(=O)[CH]OC(=O)C(N)F + [H]", "bond_dissociation_enthalpy_kcal_per_mol": 91.6}
{"substituent": "carboxy", "molecule": "NC(F)C(=O)OCC(=O)O", "product": "NC(F)C(=O)O[CH]C(=O)O + [H]", "bond_dissociation_enthalpy_kcal_per_mol": 93.8}
{"substituent": "acetamido", "molecule": "CC(=O)NCOC(=O)C(N)F", "product": "CC(=O)N[CH]OC(=O)C(N)F + [H]", "bond_dissociation_enthalpy_kcal_per_mol": 98.7}
{"substituent": "ethyl", "molecule": "CCCOC(=O)C(N)F", "product": "CC[CH]OC(=O)C(N)F + [H]", "bond_dissociation_enthalpy_kcal_per_mol": 98.7}
{"substituent": "isopropyl", "molecule": "CC(C)COC(=O)C(N)F", "product": "CC(C)[CH]OC(=O)C(N)F + [H]", "bond_dissociation_enthalpy_kcal_per_mol": 98.9}
{"substituent": "tert-butyl", "molecule": "CC(C)(C)COC(=O)C(N)F", "product": "CC(C)(C)[CH]OC(=O)C(N)F + [H]", "bond_dissociation_enthalpy_kcal_per_mol": 99.3}
{"substituent": "H", "molecule": "COC(=O)C(N)F", "product": "[CH2]OC(=O)C(N)F + [H]", "bond_dissociation_enthalpy_kcal_per_mol": 100.1}
{"substituent": "trifluoromethyl", "molecule": "NC(F)C(=O)OCC(F)(F)F", "product": "NC(F)C(=O)O[CH]C(F)(F)F + [H]", "bond_dissociation_enthalpy_kcal_per_mol": 100.7}
{"substituent": "benzyl", "molecule": "NC(F)C(=O)OCCc1ccccc1", "product": "NC(F)C(=O)O[CH]Cc1ccccc1 + [H]", "bond_dissociation_enthalpy_kcal_per_mol": 101.3}

{"substituent": "allyl", "molecule": "C=CCCc1cccc(C(C)=O)c1", "product": "C=CCCc1[c]c(C(C)=O)ccc1 + [H]", "bond_dissociation_enthalpy_kcal_per_mol": 111.5}
{"substituent": "tert-butyl", "molecule": "CC(=O)c1cccc(CC(C)(C)C)c1", "product": "CC(=O)c1[c]c(CC(C)(C)C)ccc1 + [H]", "bond_dissociation_enthalpy_kcal_per_mol": 111.5}
{"substituent": "H", "molecule": "CC(=O)c1cccc(C)c1", "product": "CC(=O)c1[c]c(C)ccc1 + [H]", "bond_dissociation_enthalpy_kcal_per_mol": 111.8}
{"substituent": "chloromethyl", "molecule": "CC(=O)c1cccc(CCCl)c1", "product": "CC(=O)c1[c]c(CCCl)ccc1 + [H]", "bond_dissociation_enthalpy_kcal_per_mol": 111.9}
{"substituent": "carboxymethyl", "molecule": "CC(=O)c1cccc(CCC(=O)O)c1", "product": "CC(=O)c1[c]c(CCC(=O)O)ccc1 + [H]", "bond_dissociation_enthalpy_kcal_per_mol": 112.0}
{"substituent": "cyanomethyl", "molecule": "CC(=O)c1cccc(CCC#N)c1", "product": "CC(=O)c1[c]c(CCC#N)ccc1 + [H]", "bond_dissociation_enthalpy_kcal_per_mol": 112.0}
{"substituent": "methylthio", "molecule": "CSCc1cccc(C(C)=O)c1", "product": "CSCc1[c]c(C(C)=O)ccc1 + [H]", "bond_dissociation_enthalpy_kcal_per_mol": 112.2}
{"substituent": "4-cyanophenyl", "molecule": "CC(=O)c1cccc(Cc2ccc(C#N)cc2)c1", "product": "CC(=O)c1[c]c(Cc2ccc(C#N)cc2)ccc1 + [H]", "bond_dissociation_enthalpy_kcal_per_mol": 112.2}
{"substituent": "acetamido", "molecule": "CC(=O)NCc1cccc(C(C)=O)c1", "product": "CC(=O)NCc1[c]c(C(C)=O)ccc1 + [H]", "bond_dissociation_enthalpy_kcal_per_mol": 112.2}
{"substituent": "methylsulfonyl", "molecule": "CC(=O)c1cccc(CS(C)(=O)=O)c1", "product": "CC(=O)c1[c]c(CS(C)(=O)=O)ccc1 + [H]", "bond_dissociation_enthalpy_kcal_per_mol": 112.6}

**Proton affinity**

{"substituent": "cyano", "molecule": "N#CCNc1cccc(C=O)c1", "product": "N#CC[NH2+]c1cccc(C=O)c1", "proton_affinity_kcal_per_mol": 200.9}
{"substituent": "bromo", "molecule": "O=Cc1cccc(NCBr)c1", "product": "O=Cc1cccc([NH2+]CBr)c1", "proton_affinity_kcal_per_mol": 203.3}
{"substituent": "methylsulfonyl", "molecule": "CS(=O)(=O)CNc1cccc(C=O)c1", "product": "CS(=O)(=O)C[NH2+]c1cccc(C=O)c1", "proton_affinity_kcal_per_mol": 206.0}
{"substituent": "mercapto", "molecule": "O=Cc1cccc(NCS)c1", "product": "O=Cc1cccc([NH2+]CS)c1", "proton_affinity_kcal_per_mol": 210.2}
{"substituent": "hydroxy", "molecule": "O=Cc1cccc(NCO)c1", "product": "O=Cc1cccc([NH2+]CO)c1", "proton_affinity_kcal_per_mol": 210.6}
{"substituent": "carboxy", "molecule": "O=Cc1cccc(NCC(=O)O)c1", "product": "O=Cc1cccc([NH2+]CC(=O)O)c1", "proton_affinity_kcal_per_mol": 211.6}
{"substituent": "H", "molecule": "CNc1cccc(C=O)c1", "product": "C[NH2+]c1cccc(C=O)c1", "proton_affinity_kcal_per_mol": 213.2}
{"substituent": "methoxycarbonyl", "molecule": "COC(=O)CNc1cccc(C=O)c1", "product": "COC(=O)C[NH2+]c1cccc(C=O)c1", "proton_affinity_kcal_per_mol": 215.4}
{"substituent": "carbamoyl", "molecule": "NC(=O)CNc1cccc(C=O)c1", "product": "NC(=O)C[NH2+]c1cccc(C=O)c1", "proton_affinity_kcal_per_mol": 217.1}
{"substituent": "dimethylamino", "molecule": "CN(C)CNc1cccc(C=O)c1", "product": "CN(C)C[NH2+]c1cccc(C=O)c1", "proton_affinity_kcal_per_mol": 218.4}
{"substituent": "hydroxymethyl", "molecule": "O=Cc1cccc(NCCO)c1", "product": "O=Cc1cccc([NH2+]CCO)c1", "proton_affinity_kcal_per_mol": 219.3}
{"substituent": "benzyl", "molecule": "O=Cc1cccc(NCCc2ccccc2)c1", "product": "O=Cc1cccc([NH2+]CCc2ccccc2)c1", "proton_affinity_kcal_per_mol": 220.4}